**Geometry, computed (gas phase, Å, at the energy minimum)**

C#C[C@H](CF)c1cc(O)c(Cl)c(O)c1N(C)C, C12H13ClFNO2

30
C#C[C@H](CF)c1cc(O)c(Cl)c(O)c1N(C)C C12H13ClFNO2
H -1.9393 -0.7990 2.3665
C -0.2891 -2.5391 -1.1259
H -0.1392 1.5605 3.3191
H 2.8427 -0.0172 -1.3802
H -0.6527 -4.3098 -1.6777
C 0.2360 -0.2598 -0.5183
C -1.0932 -2.6539 0.0077
H 0.9459 1.7736 1.9387
O -2.0209 -1.6812 1.9547
H -2.5183 1.3688 0.5559
F 2.8267 0.4278 0.5795
C -1.6642 1.7612 1.1035
H 0.8349 0.2015 2.7316
H -2.0291 2.3291 1.9591
C 0.5207 1.8951 -3.3059
Cl -1.9142 -4.1399 0.3169
C 2.5167 0.7851 -0.7204
C 0.2618 1.0743 2.4295
H -1.1224 2.4516 0.4462
C 1.0097 1.0064 -0.8372
H 0.7432 1.7848 -0.1259
H 0.9667 -1.2708 -2.2783
N -0.8497 0.6538 1.5850
H 3.0542 1.7018 -0.9568
C -0.5708 -0.3634 0.6152
O -0.1315 -3.5628 -1.9944
C -1.2367 -1.5758 0.8694
H 0.3257 2.2425 -4.2902
C 0.3668 -1.3446 -1.3818
C 0.7196 1.4993 -2.1854

Rotational constants (GHz): 0.563, 0.322, 0.256

C#C[C@H](CN(COCC)c1cocn1)c1c[nH]nn1, C12H15N5O2

34
C#C[C@H](CN(COCC)c1cocn1)c1c[nH]nn1 C12H15N5O2
C -0.7484 -0.8318 1.9367
H -0.9158 2.0024 0.2661
C -2.0557 -0.2701 -0.0367
N -1.1480 0.1153 1.0211
N -0.3470 0.7795 -2.2026
H 1.5037 2.9443 1.3647
H 1.4521 -1.9391 -1.9065
C 3.0558 2.0796 0.1479
C -3.3322 -1.9132 -2.8260
C 1.6028 2.3615 0.4403
C -0.2763 -0.5152 -1.7858
H -0.4136 1.7911 1.9723
C -1.4254 -1.1896 -1.1029
H -4.0960 -2.1887 -3.5095
C 0.3086 -0.8317 2.7913
N 1.5953 0.0565 -2.6526
H 1.1538 -0.1939 2.9500
C -0.8753 -2.5966 3.0920
H -1.0527 -2.0814 -0.5942
O 0.2143 -1.9746 3.5577
O 0.9266 1.1252 0.5778
H 3.6095 3.0116 0.0461
H -2.9069 -0.7904 0.3968
C 0.9752 -0.9912 -2.0714
H 1.1470 2.9372 -0.3727
H 3.5001 1.4954 0.9520
C -0.4216 1.3330 0.9737
N -1.4948 -1.9867 2.1364
C -2.4569 -1.6005 -2.0587
H 2.5282 0.1169 -3.0180
H -2.4104 0.6353 -0.5235
N 0.7926 1.1260 -2.7273
H 3.1483 1.5193 -0.7799
H -1.1371 -3.5354 3.5455

Rotational constants (GHz): 0.447, 0.363, 0.237

C#C[C@H](CN)C(C)(C)c1cnc2c(c1)COCC2, C15H20N2O

38
C#C[C@H](CN)C(C)(C)c1cnc2c(c1)COCC2 C15H20N2O
N 1.5816 1.7098 0.8165
H 0.5712 -1.1592 -3.5489
H 0.1714 0.5145 -3.1309
H 1.8126 -1.8150 -0.7656
C 0.5109 2.2447 1.4171
C 1.3793 0.7459 -0.0772
C 0.6630 -0.3930 -2.7804
H -1.9743 0.4729 -0.0170
O -1.5901 3.1800 2.9878
H 1.9391 -3.4150 1.2026
C 0.8101 -4.1157 -2.7215
H -0.8145 4.7032 1.8336
H 0.8236 -4.9125 -3.4233
H -1.9879 -1.5502 -0.8935
H -0.4444 4.7367 3.5660
C 0.1243 0.2398 -0.4371
C -1.9609 2.4625 1.8332
C 0.0120 -0.8691 -1.4759
H 1.1157 2.8874 3.3514
H 1.1087 -4.5007 0.3233
C -0.9693 0.8101 0.2016
H -2.6702 1.7016 2.1553
H 0.1655 -1.8472 1.0993
C -0.7850 1.8215 1.1398
H -0.7861 -3.0389 0.2270
C -0.5391 4.0877 2.6992
C 0.2261 -2.6678 0.3848
H -2.4777 3.1306 1.1308
C -1.4424 -1.2248 -1.7780
H 2.2773 0.3534 -0.5398
H -1.4738 -2.0319 -2.5087
C 0.7480 3.3325 2.4250
H 1.7217 -0.1737 -2.6454
N 1.0065 -3.7385 0.9817
C 0.7769 -2.1202 -0.9468
C 0.8082 -3.1977 -1.9385
H 1.5244 4.0016 2.0539
H -1.9625 -0.3653 -2.2012

Rotational constants (GHz): 0.940, 0.213, 0.209

C#C[C@H](CN)n1cnnn1, C5H7N5

17
C#C[C@H](CN)n1cnnn1 C5H7N5
H 1.9521 0.0369 0.1076
N -1.0678 -1.2295 0.9462
N 0.2812 1.1871 -0.0379
N 0.9084 2.2143 0.5657
H 0.9684 -1.8716 1.2012
N 0.1113 3.2244 0.4892
H 0.2979 -1.8993 -3.2678
H 0.4905 -0.3900 2.0386
C 0.6634 -0.8056 -1.3173
C 0.4612 -1.3954 -2.3471
N -1.0401 2.8892 -0.1508
H -1.5034 -1.4914 1.8177
C 0.3496 -0.9724 1.1296
C 0.8858 -0.1350 -0.0359
H -1.2148 -1.9836 0.2894
H -1.6303 1.0024 -0.9676
C -0.9137 1.6195 -0.4608

Rotational constants (GHz): 2.329, 1.023, 0.913

C#C[C@](CO)(c1nnns1)N(C)[C@@](N)([C@H](C)[N+](=O)[O-])C(F)(F)NC, C11H17F2N7O3S

41
C#C[C@](CO)(c1nnns1)N(C)[C@@](N)([C@H](C)[N+](=O)[O-])C(F)(F)NC C11H17F2N7O3S
H -2.7430 1.1758 3.6615
C 1.5394 -1.5101 -1.5049
N 1.2360 -2.4716 -3.4684
H -1.2892 0.0403 2.2224
C -1.3392 0.9999 -1.0934
H -2.2574 0.6496 -0.6409
C -1.1460 -1.4982 0.2405
C 1.3233 -2.6800 0.6405
H 4.2461 0.2751 1.6559
H -1.0136 -0.7267 -2.3360
N 1.0355 1.3679 -0.6714
H -1.1487 1.9294 3.8512
F -0.7579 2.8521 1.0074
C 2.4338 -0.5725 0.5889
H 0.8006 2.1787 -1.2318
H -1.2596 -2.0460 -0.6984
H 2.2997 -3.1094 0.4048
O 1.0900 -2.6260 2.0216
C 3.4022 -0.1496 1.1694
N 2.1522 -1.6441 -3.8100
H -1.9237 0.5688 -3.1090
C -1.0900 0.3506 -2.4439
H 1.7635 -2.0614 2.4131
C -0.4889 1.5466 1.2537
N 0.8743 -2.4312 -2.1620
N 0.0160 -0.6085 0.2551
H -2.3895 2.6924 2.8404
N -1.5538 0.9836 1.9725
N -1.6600 2.4536 -1.3732
C -0.1645 0.8224 -0.0866
H 1.6824 1.6533 0.0497
H -2.0451 -0.9224 0.4212
H -0.1749 0.7270 -2.8933
O -2.7747 2.8401 -1.0782
S 2.6330 -0.7039 -2.5150
O -0.8098 3.1339 -1.9355
C 1.2911 -1.2703 -0.0237
C -1.9680 1.7433 3.1550
H -1.0627 -2.2134 1.0562
F 0.6785 1.5752 1.9956
H 0.5625 -3.3142 0.1992

Rotational constants (GHz): 0.335, 0.208, 0.165

C#C[C@](CO)(c1nnns1)N(C)[C@@](N)([C@@H](C)[N+](=O)[O-])C(F)(F)NC, C11H17F2N7O3S

41
C#C[C@](CO)(c1nnns1)N(C)[C@@](N)([C@@H](C)[N+](=O)[O-])C(F)(F)NC C11H17F2N7O3S
C -0.4761 0.5450 0.3379
H -1.8392 -1.6773 0.2459
H -2.7842 1.6282 1.4814
N -0.3733 -0.3775 1.4459
C 0.9234 1.4188 -1.5318
C 1.5047 -0.7765 -0.4599
H -0.4014 -3.9096 -1.1558
N 3.6124 -1.9781 2.2727
H 0.8289 0.8914 -2.4743
C 0.6688 -1.9727 -0.6601
C -3.5685 -1.4086 -0.8437
H 3.2100 -1.6476 -1.4073
C -0.7746 2.0067 0.8280
H 0.1442 2.1700 -1.4915
O 1.9579 -0.9725 -2.9050
C 2.3684 -0.9659 0.7695
H -2.0955 3.1384 2.0815
H -4.0841 -2.1948 -0.3002
F -1.2438 -0.2102 -1.8272
C 0.1111 -3.0020 -0.9485
H 0.2491 0.0100 2.1455
H 1.8724 1.9504 -1.4952
H -1.2803 -0.5034 1.8743
H -0.9743 2.6685 -0.0035
N -2.4688 -0.9260 -0.0068
C 2.5354 -0.8205 -1.6376
F -2.5312 1.1669 -0.8161
H -1.5839 1.6056 2.7864
O 1.1033 3.3960 0.8015
H 3.1100 0.1027 -1.6479
H 1.4395 -1.7836 -2.8911
C -1.7073 0.1025 -0.5744
N 0.4868 2.5567 1.4353
N 0.8037 0.5242 -0.3680
S 3.1449 0.3184 1.5606
N 3.9420 -0.7740 2.5529
H -3.2289 -1.7977 -1.8044
O 0.8224 2.1276 2.5328
N 2.7263 -2.1250 1.2550
C -1.8808 2.0941 1.8632
H -4.2693 -0.5984 -1.0197

Rotational constants (GHz): 0.317, 0.227, 0.177